**Calculated acidities (isolated molecules, 298.15 K, ±0.019 eV)**

**C#CCCC#CCC=C**

{"ion_formed": "[C-]#CCCC#CCC=C", "atom": "C", "deprotonation_enthalpy_ev": 16.368}

**C#CCCC#CN(C)C**

{"ion_formed": "[C-]#CCCC#CN(C)C", "atom": "C", "deprotonation_enthalpy_ev": 16.458}

**C#CCCC(=O)O**

{"ion_formed": "C#CCCC(=O)[O-]", "atom": "O", "deprotonation_enthalpy_ev": 14.804}
{"ion_formed": "[C-]#CCCC(=O)O", "atom": "C", "deprotonation_enthalpy_ev": 15.758}
{"ion_formed": "C#CC[CH-]C(=O)O", "atom": "C", "deprotonation_enthalpy_ev": 15.824}

**C#CCNC(C)=O**

{"ion_formed": "C#CC[N-]C(C)=O", "atom": "N", "deprotonation_enthalpy_ev": 15.384}
{"ion_formed": "[C-]#CCNC(C)=O", "atom": "C", "deprotonation_enthalpy_ev": 16.038}
{"ion_formed": "C#CCNC([CH2-])=O", "atom": "C", "deprotonation_enthalpy_ev": 16.175}

**C#CCP(C)C**

{"ion_formed": "[C-]#CCP(C)C", "atom": "C", "deprotonation_enthalpy_ev": 16.266}

**C#CCS(C)(=O)=O**

{"ion_formed": "C#C[CH-]S(C)(=O)=O", "atom": "C", "deprotonation_enthalpy_ev": 15.152}
{"ion_formed": "C#CCS([CH2-])(=O)=O", "atom": "C", "deprotonation_enthalpy_ev": 15.703}
{"ion_formed": "[C-]#CCS(C)(=O)=O", "atom": "C", "deprotonation_enthalpy_ev": 15.742}